Relaxed molecules: computed positions (Å); atoms in the order of the SMILES, hydrogens last

{"atoms": ["C", "O", "C", "C", "C", "C", "C", "C", "C", "N", "C", "C", "C", "C", "H", "H", "H", "H", "H", "H", "H", "H", "H", "H", "H", "H", "H", "H", "H", "H", "H"],
 "positions": [[-0.45, -0.93, 4.94], [-0.29, -1.64, 3.74], [-0.51, -0.96, 2.58], [-0.33, -1.68, 1.4], [-0.53, -1.08, 0.17], [-0.9, 0.27, 0.08], [-1.1, 0.98, -1.21], [-1.41, 0.26, -2.5], [-0.09, 0.94, -2.33], [1.07, 0.12, -2.19], [2.09, 0.81, -1.43], [1.57, -0.29, -3.49], [-1.07, 0.98, 1.27], [-0.88, 0.38, 2.52], [-0.24, -1.63, 5.74], [-1.47, -0.55, 5.05], [0.25, -0.09, 5.0], [-0.05, -2.72, 1.47], [-0.37, -1.65, -0.73], [-1.59, 1.94, -1.09], [-2.15, 0.7, -3.16], [-1.4, -0.82, -2.47], [0.05, 1.89, -2.87], [1.7, 1.07, -0.44], [2.43, 1.74, -1.92], [2.96, 0.16, -1.3], [2.42, -0.95, -3.36], [0.79, -0.82, -4.03], [1.89, 0.57, -4.1], [-1.36, 2.02, 1.23], [-1.03, 0.97, 3.41]]}

Bonds of each atom but hydrogen, with their lengths:
C1: O2 1.40, H15 1.08, H16 1.09, H17 1.10
O2: C1 1.40, C3 1.36
C3: O2 1.36, C4 1.39, C14 1.39
C4: C3 1.39, C5 1.38, H18 1.08
C5: C4 1.38, C6 1.40, H19 1.08
C6: C5 1.40, C7 1.49, C13 1.40
C7: C6 1.49, C8 1.51, C9 1.51, H20 1.08
C8: C7 1.51, C9 1.49, H21 1.08, H22 1.08
C9: C7 1.51, C8 1.49, N10 1.43, H23 1.10
N10: C9 1.43, C11 1.45, C12 1.45
C11: N10 1.45, H24 1.10, H25 1.10, H26 1.09
C12: N10 1.45, H27 1.08, H28 1.09, H29 1.10
C13: C6 1.40, C14 1.40, H30 1.08
C14: C3 1.39, C13 1.40, H31 1.08

Aromatic bonds: C3:C4, C3:C14, C4:C5, C5:C6, C6:C13, C13:C14

SMILES: COc1ccc([C@@H]2C[C@@H]2N(C)C)cc1

{"atoms": ["C", "C", "C", "C", "C", "C", "C", "C", "O", "H", "H", "H", "H", "H", "H", "H", "H", "H", "H"],
 "positions": [[-0.81, 1.1, 3.65], [-1.13, 1.16, 2.23], [-1.4, 1.21, 1.06], [-1.73, 1.26, -0.37], [-0.83, 0.42, -1.17], [-0.1, -0.27, -1.84], [0.85, -1.15, -2.52], [2.07, -1.41, -1.63], [1.7, -2.01, -0.41], [-0.05, 0.34, 3.84], [-0.43, 2.06, 4.0], [-1.69, 0.85, 4.24], [-2.75, 0.94, -0.53], [-1.67, 2.29, -0.73], [0.37, -2.09, -2.76], [1.18, -0.69, -3.46], [2.74, -2.11, -2.13], [2.61, -0.48, -1.47], [1.06, -1.43, 0.02]]}

Bonds of each atom but hydrogen, with their lengths:
C1: C2 1.46, H10 1.09, H11 1.09, H12 1.09
C2: C1 1.46, C3 1.20
C3: C2 1.20, C4 1.47
C4: C3 1.47, C5 1.47, H13 1.08, H14 1.09
C5: C4 1.47, C6 1.21
C6: C5 1.21, C7 1.46
C7: C6 1.46, C8 1.53, H15 1.08, H16 1.10
C8: C7 1.53, O9 1.41, H17 1.09, H18 1.09
O9: C8 1.41, H19 0.96

Triple bonds: C2#C3, C5#C6

SMILES: CC#CCC#CCCO